Conformers (computed, isolated molecules, atoms numbered as in the SMILES, hydrogens last, machine-learned potential, ±0.004 eV)

COC(=O)c1ccc(C#N)nc1

| conformer | shape | energy above the lowest (eV) |
| --- | --- | --- |
| 1 | C1-O2-C3-O4 0°; O2-C3-C5-C6 180° | 0.000 |
| 2 | C1-O2-C3-O4 0°; O2-C3-C5-C6 0° | 0.013 |

CC(C)(C)/C=C/CC(F)F

| conformer | shape | energy above the lowest (eV) |
| --- | --- | --- |
| 1 | C1-C2-C5-C6 2°; C5-C6-C7-C8 118°; C6-C7-C8-F9 -180° | 0.000 |
| 2 | C1-C2-C5-C6 1°; C5-C6-C7-C8 114°; C6-C7-C8-F9 -67° | 0.026 |
| 3 | C1-C2-C5-C6 122°; C5-C6-C7-C8 122°; C6-C7-C8-F9 58° | 0.033 |
| 4 | C1-C2-C5-C6 121°; C5-C6-C7-C8 -8°; C6-C7-C8-F9 -173° | 0.065 |
| 5 | C1-C2-C5-C6 0°; C5-C6-C7-C8 -1°; C6-C7-C8-F9 60° | 0.120 |

CC(C)(C)/C=C\CC(F)F

| conformer | shape | energy above the lowest (eV) |
| --- | --- | --- |
| 1 | C1-C2-C5-C6 -176°; C5-C6-C7-C8 110°; C6-C7-C8-F9 62° | 0.000 |
| 2 | C1-C2-C5-C6 120°; C5-C6-C7-C8 -102°; C6-C7-C8-F9 -62° | 0.024 |
| 3 | C1-C2-C5-C6 62°; C5-C6-C7-C8 122°; C6-C7-C8-F9 -62° | 0.036 |
| 4 | C1-C2-C5-C6 -54°; C5-C6-C7-C8 -140°; C6-C7-C8-F9 -58° | 0.042 |
| 5 | C1-C2-C5-C6 0°; C5-C6-C7-C8 179°; C6-C7-C8-F9 -59° | 0.068 |